Calculated bond dissociation enthalpies (gas phase, 298.15 K, ±2 kJ/mol):

CCCOC(=O)c1cccc(CO)c1:

bond: radicals formed, bond dissociation enthalpy (kJ/mol)
C-C: methyl radical ([CH3]) + [CH2]COC(=O)c1cccc(CO)c1, 379.9
C-C: ethyl radical ([CH2]C) + [CH2]OC(=O)c1cccc(CO)c1, 373.4
C-O: [CH2]CC + [O]C(=O)c1cccc(CO)c1, 376.9
C-O: CCC[O] + O=[C]c1cccc(CO)c1, 421.0
C-C: CCCO[C]=O + OCc1c[c]ccc1, 449.3
C-C: CCCOC(=O)c1c[c]ccc1 + [CH2]O, 415.8
C-O: [CH2]c1cccc(C(=O)OCCC)c1 + hydroxyl radical ([OH]), 341.6
C-H: [CH2]CCOC(=O)c1cccc(CO)c1 + hydrogen atom ([H]), 426.2
C-H: C[CH]COC(=O)c1cccc(CO)c1 + hydrogen atom ([H]), 416.3
C-H: CC[CH]OC(=O)c1cccc(CO)c1 + hydrogen atom ([H]), 410.4
C-H: CCCOC(=O)c1[c]ccc(CO)c1 + hydrogen atom ([H]), 476.2
C-H: CCCOC(=O)c1c[c]cc(CO)c1 + hydrogen atom ([H]), 472.0
C-H: CCCOC(=O)c1cc[c]c(CO)c1 + hydrogen atom ([H]), 475.0
C-H: CCCOC(=O)c1cccc([CH]O)c1 + hydrogen atom ([H]), 349.6
O-H: CCCOC(=O)c1cccc(C[O])c1 + hydrogen atom ([H]), 439.8
C-H: CCCOC(=O)c1[c]c(CO)ccc1 + hydrogen atom ([H]), 475.5

CSc1cc2cccc(SC)c2[nH]1:

C-S: methyl radical ([CH3]) + CSc1cccc2cc([S])[nH]c12, 248.4
C-S: C[S] + CSc1cccc2c[c][nH]c12, 390.7
C-S: CSc1cc2ccc[c]c2[nH]1 + C[S], 371.6
C-S: CSc1cc2cccc([S])c2[nH]1 + methyl radical ([CH3]), 264.8
C-H: [CH2]Sc1cc2cccc(SC)c2[nH]1 + hydrogen atom ([H]), 397.7
C-H: CSc1[c]c2cccc(SC)c2[nH]1 + hydrogen atom ([H]), 502.5
C-H: CSc1cc2[c]ccc(SC)c2[nH]1 + hydrogen atom ([H]), 473.9
C-H: CSc1cc2c[c]cc(SC)c2[nH]1 + hydrogen atom ([H]), 472.7
C-H: CSc1cc2cc[c]c(SC)c2[nH]1 + hydrogen atom ([H]), 475.8
C-H: [CH2]Sc1cccc2cc(SC)[nH]c12 + hydrogen atom ([H]), 395.8
N-H: CSC1=Cc2cccc(SC)c2[N]1 + hydrogen atom ([H]), 380.2

N#Cc1ccc(C2CCC2C2CCC2)cc1:

C-C: [C]#N + [c]1ccc(C2CCC2C2CCC2)cc1, 563.1
C-C: N#Cc1cc[c]cc1 + [CH]1CCC1C1CCC1, 443.8
C-C: N#Cc1ccc(C2[CH]CC2)cc1 + [CH]1CCC1, 387.0
C-H: N#Cc1[c]cc(C2CCC2C2CCC2)cc1 + hydrogen atom ([H]), 477.8
C-H: N#Cc1c[c]c(C2CCC2C2CCC2)cc1 + hydrogen atom ([H]), 471.4
C-H: N#Cc1ccc([C]2CCC2C2CCC2)cc1 + hydrogen atom ([H]), 360.6
C-H: N#Cc1ccc(C2[CH]CC2C2CCC2)cc1 + hydrogen atom ([H]), 419.6
C-H: N#Cc1ccc(C2C[CH]C2C2CCC2)cc1 + hydrogen atom ([H]), 421.8
C-H: N#Cc1ccc(C2CC[C]2C2CCC2)cc1 + hydrogen atom ([H]), 409.3
C-H: N#Cc1ccc(C2CCC2[C]2CCC2)cc1 + hydrogen atom ([H]), 407.4
C-H: N#Cc1ccc(C2CCC2C2[CH]CC2)cc1 + hydrogen atom ([H]), 420.2
C-H: N#Cc1ccc(C2CCC2C2C[CH]C2)cc1 + hydrogen atom ([H]), 417.9

COC1COC1=O:

C-O: methyl radical ([CH3]) + [O]C1COC1=O, 346.0
C-O: methoxy radical (C[O]) + O=C1[CH]CO1, 350.2
C-H: [CH2]OC1COC1=O + hydrogen atom ([H]), 409.7
C-H: CO[C]1COC1=O + hydrogen atom ([H]), 375.7
C-H: COC1[CH]OC1=O + hydrogen atom ([H]), 428.2